Geometry and vibrations (calculated, isolated molecules, Å, at the energy minimum)

C=C(/C=C/c1ccccn1)N(N)[C@@H]1[C@](O)(F)C[C@]1(N)SC/C=N\O, C15H20FN5O2S:

Frequencies (harmonic, cm-1): 21, 21, 23, 35, 68, 77, 83, 92, 99, 118, 142, 150, 175, 181, 211, 220, 229, 256, 271, 278, 302, 308, 310, 339, 342, 362, 379, 410, 418, 428, 439, 467, 496, 504, 531, 535, 559, 595, 626, 635, 646, 667, 681, 686, 748, 751, 755, 789, 820, 845, 865, 869, 881, 886, 893, 898, 900, 907, 920, 936, 961, 979, 984, 1003, 1009, 1010, 1015, 1056, 1064, 1069, 1111, 1114, 1140, 1150, 1168, 1207, 1211, 1223, 1249, 1251, 1255, 1268, 1282, 1295, 1314, 1318, 1322, 1324, 1327, 1334, 1381, 1382, 1398, 1413, 1440, 1461, 1466, 1469, 1503, 1614, 1634, 1638, 1656, 1669, 1689, 1706, 3005, 3069, 3089, 3138, 3155, 3162, 3166, 3173, 3179, 3182, 3190, 3205, 3214, 3249, 3441, 3492, 3561, 3584, 3800, 3841
Zero-point energy: 918.2 kJ/mol
Entropy at 298.15 K (vibrations below 60 cm^-1 counted as 60): 682.9 J/(mol K)
Rotational constants (GHz): 0.352, 0.118, 0.098

44
C=C(/C=C/c1ccccn1)N(N)[C@@H]1[C@](O)(F)C[C@]1(N)SC/C=N\O C15H20FN5O2S
O -1.872 0.481 3.483
C 2.258 -2.975 -0.974
H 3.949 -5.891 -0.643
C 1.254 -0.335 3.075
C -1.736 0.547 2.118
C 1.205 -0.454 1.736
H -3.532 1.147 0.965
H -1.249 -0.180 3.804
H -1.849 2.970 -3.438
H 0.817 0.507 3.592
H 2.252 1.513 0.767
N -2.906 4.270 -2.391
H -2.913 2.363 2.130
H -2.048 3.852 -0.012
H -3.983 5.290 -1.261
C 2.892 -4.050 -0.340
C 3.380 -4.954 -2.496
O -3.766 4.355 -1.273
C 1.635 -1.869 -0.242
C 3.460 -5.049 -1.112
C -0.506 1.259 1.502
N 2.168 -2.889 -2.311
H 2.633 -3.750 -4.113
C -2.649 1.564 1.440
S -1.486 1.035 -1.057
H 2.526 -2.167 1.650
H 1.747 -1.093 3.667
C -2.531 3.068 -2.602
H -3.287 1.096 -2.557
C 2.724 -3.858 -3.040
H -3.688 2.035 -1.119
H -0.148 2.014 2.213
C -1.468 1.983 0.524
H 3.805 -5.710 -3.139
N 0.535 0.474 0.900
H 1.714 0.893 -0.654
H 0.956 -1.260 -0.826
F -1.890 -0.717 1.595
C 1.849 -1.572 1.049
N -1.258 3.395 0.427
N 1.424 1.353 0.199
H -0.429 3.581 -0.125
H 2.921 -4.107 0.738
C -2.910 1.835 -1.850

C=C(/C=C\c1ccccn1)N(N)[C@@H]1[C@@](O)(F)C[C@@]1(N)SC/C=N/O, C15H20FN5O2S:

Frequencies (harmonic, cm-1): 17, 23, 38, 52, 64, 69, 77, 100, 118, 131, 154, 170, 177, 193, 203, 225, 243, 256, 268, 283, 294, 302, 328, 347, 350, 367, 392, 404, 411, 419, 450, 459, 462, 513, 535, 549, 559, 604, 617, 637, 652, 725, 741, 756, 760, 777, 778, 811, 823, 826, 843, 855, 866, 893, 906, 915, 925, 948, 955, 962, 975, 981, 991, 996, 997, 1014, 1019, 1027, 1073, 1093, 1104, 1120, 1132, 1151, 1168, 1188, 1208, 1212, 1221, 1238, 1240, 1257, 1280, 1283, 1287, 1315, 1317, 1329, 1340, 1348, 1380, 1429, 1434, 1447, 1453, 1462, 1472, 1474, 1519, 1614, 1638, 1658, 1670, 1686, 1698, 1699, 2972, 3066, 3099, 3123, 3140, 3155, 3169, 3173, 3176, 3185, 3189, 3202, 3218, 3265, 3378, 3395, 3484, 3549, 3570, 3842
Zero-point energy: 918.5 kJ/mol
Entropy at 298.15 K (vibrations below 60 cm^-1 counted as 60): 676.5 J/(mol K)
Rotational constants (GHz): 0.459, 0.118, 0.104

44
C=C(/C=C\c1ccccn1)N(N)[C@@H]1[C@@](O)(F)C[C@@]1(N)SC/C=N/O C15H20FN5O2S
N 1.248 0.975 -0.061
N -3.779 1.352 -3.785
H -1.473 3.284 -4.647
C -1.243 0.381 0.249
H 3.848 0.476 0.794
C 3.014 -0.054 1.234
C 1.723 0.664 1.239
H 4.242 -1.661 1.699
H 2.088 -4.831 4.440
C 2.674 -3.185 3.192
H -0.301 -4.710 3.685
H -0.302 -0.662 -2.019
H 3.714 -3.205 3.485
C -0.737 1.267 -1.630
C 1.069 0.956 2.368
N 0.961 -2.180 1.862
H 1.985 1.859 -1.688
H -5.484 0.632 -3.575
H -2.577 -0.014 -1.498
C -1.690 2.485 -3.939
C 3.225 -1.287 1.711
S -0.696 2.866 -2.470
N 2.151 1.887 -0.689
O -0.913 -0.940 0.221
N -0.204 0.234 -2.485
H -1.357 1.533 -4.346
H 0.128 1.483 2.375
C -3.143 2.442 -3.621
C 0.097 -3.059 2.374
H 1.463 0.612 3.312
C 0.445 -4.027 3.307
H -2.725 1.608 -0.749
F -1.847 0.702 1.453
C 2.240 -2.229 2.270
C -0.127 1.367 -0.182
H -3.639 3.324 -3.223
H 1.927 2.835 -0.385
H -0.117 -1.132 0.765
C -2.056 0.784 -0.978
C 1.767 -4.090 3.721
H -0.343 2.359 0.243
O -5.120 1.503 -3.400
H -0.920 -2.976 2.012
H 0.787 0.373 -2.643

C=C(/C=C/c1cccnc1C(C)(C)C)c1cccc(SC)c1, C20H23NS:

Frequencies (harmonic, cm-1): 12, 26, 31, 57, 74, 81, 88, 110, 130, 162, 173, 180, 197, 210, 233, 245, 253, 271, 299, 312, 322, 328, 344, 355, 377, 405, 409, 429, 460, 497, 507, 553, 568, 580, 604, 636, 642, 690, 708, 724, 731, 750, 796, 805, 815, 834, 850, 881, 891, 897, 914, 917, 950, 954, 963, 967, 976, 986, 991, 992, 999, 1001, 1012, 1042, 1055, 1090, 1103, 1104, 1121, 1162, 1165, 1188, 1203, 1230, 1243, 1266, 1288, 1292, 1304, 1314, 1338, 1341, 1359, 1365, 1402, 1405, 1426, 1431, 1450, 1462, 1475, 1480, 1482, 1487, 1491, 1495, 1507, 1510, 1512, 1525, 1600, 1618, 1628, 1631, 1649, 1673, 3030, 3035, 3040, 3048, 3098, 3106, 3116, 3130, 3138, 3140, 3142, 3145, 3148, 3149, 3169, 3178, 3187, 3190, 3199, 3204, 3209, 3216, 3241
Zero-point energy: 988.9 kJ/mol
Entropy at 298.15 K (vibrations below 60 cm^-1 counted as 60): 642.7 J/(mol K)
Rotational constants (GHz): 0.376, 0.175, 0.137

45
C=C(/C=C/c1cccnc1C(C)(C)C)c1cccc(SC)c1 C20H23NS
H -1.539 1.005 -4.641
H 0.429 -0.403 -0.571
C -0.403 -1.074 -0.717
C 1.804 -0.624 1.760
C 1.022 3.009 -1.254
C 1.284 1.141 -3.317
H -1.357 -3.478 -1.264
C -1.318 -4.437 0.650
H 0.878 -0.126 4.228
C -0.715 4.074 0.634
C -1.193 -0.864 -1.785
C -1.707 0.239 -3.897
H -1.066 -5.062 2.694
C -0.962 0.179 -2.781
H -0.817 4.853 1.386
H -0.046 1.248 2.542
C 2.183 2.978 -2.037
H 2.978 3.685 -1.841
C -1.123 -3.375 -0.214
C 0.003 2.096 -1.510
H 2.244 0.232 2.274
C -0.237 -2.090 1.618
H -0.515 -1.222 4.226
H -2.495 -0.479 -4.077
N -0.424 -3.129 2.439
C 0.374 -0.847 2.275
C 2.306 2.052 -3.058
H -1.496 0.243 2.425
H 1.383 0.411 -4.108
C 0.129 1.160 -2.542
C -0.491 0.394 2.027
S 0.967 4.218 0.022
H -0.903 2.096 -0.921
H 1.105 -1.875 4.052
H -0.890 3.108 1.101
H 2.419 -1.499 1.972
H -1.436 4.250 -0.161
C -0.948 -4.263 1.973
H 3.206 2.037 -3.658
C 0.465 -1.036 3.790
H -0.579 0.647 0.974
C -0.588 -2.169 0.247
H -1.726 -5.377 0.306
H -2.059 -1.496 -1.955
H 1.855 -0.427 0.692